Calculated conformers of C[Si](C)(C)c1cn(/C=N\c2cnsn2)nn1 (isolated molecules, atoms numbered as in the SMILES, hydrogens last, machine-learned potential, ±0.1 kcal/mol)

conformer: shape, ΔE (kcal/mol)
- 1: C1-Si2-C5-C6 -123°; C6-N7-C8-N9 -2°; C8-N9-C10-C11 110°, 0.00
- 2: C1-Si2-C5-C6 -116°; C6-N7-C8-N9 0°; C8-N9-C10-C11 -118°, 0.01
- 3: C1-Si2-C5-C6 125°; C6-N7-C8-N9 2°; C8-N9-C10-C11 104°, 0.03
- 4: C1-Si2-C5-C6 -174°; C6-N7-C8-N9 -4°; C8-N9-C10-C11 117°, 0.87
- 5: C1-Si2-C5-C6 -121°; C6-N7-C8-N9 164°; C8-N9-C10-C11 115°, 2.83